## Enthalpies of homolysis of CC(O)(C#N)CF (computed, isolated molecules, 298.15 K, ±0.4 kcal/mol)

| bond | radicals formed | enthalpy of homolysis (kcal/mol) |
| --- | --- | --- |
| C-C | [CH3] (methyl radical) + N#C[C](O)CF | 80.5 |
| C-O | C[C](C#N)CF + [OH] (hydroxyl radical) | 86.6 |
| C-C | C[C](O)CF + [C]#N | 111.3 |
| C-C | C[C](O)C#N + [CH2]F | 78.3 |
| C-F | [CH2]C(C)(O)C#N + [F] (fluorine atom) | 113.3 |
| C-H | [CH2]C(O)(C#N)CF + [H] (hydrogen atom) | 104.4 |
| O-H | CC([O])(C#N)CF + [H] (hydrogen atom) | 110.3 |
| C-H | CC(O)(C#N)[CH]F + [H] (hydrogen atom) | 102.0 |